Conformers, computed (isolated molecules, atoms numbered as in the SMILES, hydrogens last, machine-learned potential, ±0.1 kcal/mol)

CC#C[C@@H](O)CCN

| conformer | shape | energy above the lowest (kcal/mol) |
| --- | --- | --- |
| 1 | C3-C4-O5-H13 79°; C3-C4-C6-C7 -58°; C4-C6-C7-N8 -62°; C6-C7-N8-H18 170°; hydrogen bond O5-H···N8 1.97 Å | 0.00 |
| 2 | C3-C4-O5-H13 165°; C3-C4-C6-C7 172°; C4-C6-C7-N8 64°; C6-C7-N8-H18 -172°; hydrogen bond O5-H···N8 1.95 Å | 0.96 |
| 3 | C3-C4-O5-H13 80°; C3-C4-C6-C7 -49°; C4-C6-C7-N8 -45°; C6-C7-N8-H18 98°; hydrogen bond O5-H···N8 2.00 Å | 1.48 |
| 4 | C3-C4-O5-H13 -52°; C3-C4-C6-C7 173°; C4-C6-C7-N8 -66°; C6-C7-N8-H18 170° | 2.58 |
| 5 | C3-C4-O5-H13 60°; C3-C4-C6-C7 -89°; C4-C6-C7-N8 41°; C6-C7-N8-H18 174°; hydrogen bond O5-H···N8 2.11 Å | 2.62 |

CC#C[C@@H](O)CNC(C)=O

| conformer | shape | energy above the lowest (kcal/mol) |
| --- | --- | --- |
| 1 | C3-C4-O5-H15 86°; C3-C4-C6-N7 -43°; C4-C6-N7-C8 -67°; C6-N7-C8-C9 178°; hydrogen bond O5-H···O10 1.85 Å | 0.00 |
| 2 | C3-C4-O5-H15 -51°; C3-C4-C6-N7 179°; C4-C6-N7-C8 -84°; C6-N7-C8-C9 171° | 0.82 |
| 3 | C3-C4-O5-H15 -48°; C3-C4-C6-N7 -180°; C4-C6-N7-C8 -103°; C6-N7-C8-C9 176° | 0.84 |
| 4 | C3-C4-O5-H15 -51°; C3-C4-C6-N7 59°; C4-C6-N7-C8 79°; C6-N7-C8-C9 -173° | 1.74 |
| 5 | C3-C4-O5-H15 39°; C3-C4-C6-N7 59°; C4-C6-N7-C8 79°; C6-N7-C8-C9 -172° | 2.11 |

CC#C[C@@H](O)Cc1cccs1

| conformer | shape | energy above the lowest (kcal/mol) |
| --- | --- | --- |
| 1 | C3-C4-O5-H16 57°; C3-C4-C6-C7 -62°; C4-C6-C7-C8 93° | 0.00 |
| 2 | C3-C4-O5-H16 56°; C3-C4-C6-C7 -62°; C4-C6-C7-C8 93° | 0.01 |
| 3 | C3-C4-O5-H16 175°; C3-C4-C6-C7 -180°; C4-C6-C7-C8 93° | 0.57 |
| 4 | C3-C4-O5-H16 -40°; C3-C4-C6-C7 65°; C4-C6-C7-C8 -93° | 0.69 |
| 5 | C3-C4-O5-H16 -40°; C3-C4-C6-C7 66°; C4-C6-C7-C8 87° | 0.70 |